Conformers of CO/C(CBr)=N\C[SiH3] (computed, gas phase, atoms numbered as in the SMILES, hydrogens last, ±0.4 kJ/mol):

| conformer | shape | ΔE (kJ/mol) |
| --- | --- | --- |
| 1 | C1-O2-C3-C4 17°; O2-C3-C4-Br5 72°; C3-N6-C7-Si8 -91° | 0.00 |
| 2 | C1-O2-C3-C4 20°; O2-C3-C4-Br5 70°; C3-N6-C7-Si8 89° | 0.29 |
| 3 | C1-O2-C3-C4 14°; O2-C3-C4-Br5 73°; C3-N6-C7-Si8 176° | 9.64 |